# Conformers (computed, isolated molecules, atoms numbered as in the SMILES, hydrogens last, ±0.004 eV)

## FC(F)c1ccnc(COc2ccccc2)c1

conformer: shape | relative energy (eV)
1: F1-C2-C4-C5 23°; N7-C8-C9-O10 155°; C8-C9-O10-C11 -70°; C9-O10-C11-C12 -4° | 0.000
2: F1-C2-C4-C5 -148°; N7-C8-C9-O10 161°; C8-C9-O10-C11 -74°; C9-O10-C11-C12 1° | 0.010
3: F1-C2-C4-C5 25°; N7-C8-C9-O10 176°; C8-C9-O10-C11 -180°; C9-O10-C11-C12 0° | 0.019
4: F1-C2-C4-C5 149°; N7-C8-C9-O10 -179°; C8-C9-O10-C11 179°; C9-O10-C11-C12 1° | 0.020
5: F1-C2-C4-C5 91°; N7-C8-C9-O10 -160°; C8-C9-O10-C11 75°; C9-O10-C11-C12 -2° | 0.026

## Cc1ccc(C#N)cc1CO

1: C8-C9-C10-O11 -109°; C9-C10-O11-H20 58° | 0.000
2: C8-C9-C10-O11 0°; C9-C10-O11-H20 179° | 0.020
3: C8-C9-C10-O11 -108°; C9-C10-O11-H20 -178° | 0.043

## COC(=O)[C@H]1C[C@H]([N+](=O)[O-])CO1

1: C1-O2-C3-O4 -2°; O2-C3-C5-C6 140°; C6-C7-N8-O9 -8° | 0.000
2: C1-O2-C3-O4 0°; O2-C3-C5-C6 115°; C6-C7-N8-O9 -8° | 0.002
3: C1-O2-C3-O4 1°; O2-C3-C5-C6 94°; C6-C7-N8-O9 -56° | 0.024
4: C1-O2-C3-O4 1°; O2-C3-C5-C6 99°; C6-C7-N8-O9 13° | 0.042
5: C1-O2-C3-O4 2°; O2-C3-C5-C6 -86°; C6-C7-N8-O9 128° | 0.063

## COC(=O)[C@H]1C[C@@H]([N+](=O)[O-])CO1

1: C1-O2-C3-O4 4°; O2-C3-C5-C6 66°; C6-C7-N8-O9 -157° | 0.000
2: C1-O2-C3-O4 -4°; O2-C3-C5-C6 -92°; C6-C7-N8-O9 -12° | 0.010
3: C1-O2-C3-O4 -4°; O2-C3-C5-C6 -127°; C6-C7-N8-O9 11° | 0.064
4: C1-O2-C3-O4 0°; O2-C3-C5-C6 -91°; C6-C7-N8-O9 -135° | 0.089

## C#CC/C(=N/C)c1ccc(Cl)cc1

1: C2-C3-C4-N5 125°; C3-C4-C7-C8 122° | 0.000
2: C2-C3-C4-N5 -120°; C3-C4-C7-C8 -110° | 0.001
3: C2-C3-C4-N5 -110°; C3-C4-C7-C8 -68° | 0.014

## C=CC[C@H](C#CC)c1ccccc1

1: C1-C2-C3-C4 -118°; C2-C3-C4-C5 -60°; C3-C4-C8-C9 -87° | 0.000
2: C1-C2-C3-C4 115°; C2-C3-C4-C5 -176°; C3-C4-C8-C9 -100° | 0.008
3: C1-C2-C3-C4 -118°; C2-C3-C4-C5 65°; C3-C4-C8-C9 104° | 0.018
4: C1-C2-C3-C4 -116°; C2-C3-C4-C5 65°; C3-C4-C8-C9 101° | 0.019
5: C1-C2-C3-C4 -116°; C2-C3-C4-C5 -173°; C3-C4-C8-C9 -99° | 0.020